**Electron affinities of radicals (calculated, isolated molecules, 298.15 K, ±1.8 kJ/mol)**

| radical | anion | electron affinity (kJ/mol) |
| --- | --- | --- |
| O=C([CH]CF)NO | O=C([CH-]CF)NO | 235 |
| O=C(CCF)[N]O | O=C(CCF)[N-]O | 258 |
| [O]NC(=O)CCF | O=C(CCF)N[O-] | 183 |
| CC(C)(C[S])C1CC1 | CC(C)(C[S-])C1CC1 | 201 |
| CC([O])C1CO1 | CC([O-])C1CO1 | 212 |